Proton affinities, calculated (isolated molecules, 298.15 K, machine-learned potential, ±0.02 eV)

C=CCC1COC(=O)C1

ion formed           atom  proton affinity (eV)
C=CCC1COC(=[OH+])C1  O     8.801
C=CCC1C[OH+]C(=O)C1  O     8.064

Nc1ccc2ccccc2n1

ion formed            atom  proton affinity (eV)
Nc1ccc2ccccc2[nH+]1   N     10.061
[NH3+]c1ccc2ccccc2n1  N     9.116